**Proton affinities, calculated (isolated molecules, 298.15 K, ±2 kJ/mol)**

C=CCOCC=CC(F)F

ion formed	atom	proton affinity (kJ/mol)
C=CC[OH+]CC=CC(F)F	O	828.0

C=CCOCC=CC(N)=O

ion formed	atom	proton affinity (kJ/mol)
C=CCOCC=CC(N)=[OH+]	O	900.6

C=CCOCC=CC1CC1

ion formed	atom	proton affinity (kJ/mol)
C=CC[OH+]CC=CC1CC1	O	854.5